## Proton affinities, computed (gas phase, 298.15 K, ±2 kJ/mol)

### CC(=O)Nc1cncc(CN)c1

| ion formed | atom | proton affinity (kJ/mol) |
| --- | --- | --- |
| CC(=O)Nc1c[nH+]cc(CN)c1 | N | 972 |
| CC(=O)Nc1cncc(C[NH3+])c1 | N | 923 |
| CC(=[OH+])Nc1cncc(CN)c1 | O | 890 |

### C#CC(=O)C(=O)c1ccc(F)cc1

| ion formed | atom | proton affinity (kJ/mol) |
| --- | --- | --- |
| C#CC(=O)C(=[OH+])c1ccc(F)cc1 | O | 836 |
| C#CC(=[OH+])C(=O)c1ccc(F)cc1 | O | 805 |

### CSCP

| ion formed | atom | proton affinity (kJ/mol) |
| --- | --- | --- |
| CSC[PH3+] | P | 855 |
| C[SH+]CP | S | 834 |

### COc1ccc(C=COCN)cc1

| ion formed | atom | proton affinity (kJ/mol) |
| --- | --- | --- |
| COc1ccc(C=COC[NH3+])cc1 | N | 892 |
| C[OH+]c1ccc(C=COCN)cc1 | O | 801 |

### Oc1ccc2nc(C(F)(F)F)[nH]c2c1

| ion formed | atom | proton affinity (kJ/mol) |
| --- | --- | --- |
| Oc1ccc2[nH+]c(C(F)(F)F)[nH]c2c1 | N | 914 |
| [OH2+]c1ccc2nc(C(F)(F)F)[nH]c2c1 | O | 733 |

### NCCC=CCC(N)=O

| ion formed | atom | proton affinity (kJ/mol) |
| --- | --- | --- |
| NC(=O)CC=CCC[NH3+] | N | 996 |

### C#CCOCC(C)=O

| ion formed | atom | proton affinity (kJ/mol) |
| --- | --- | --- |
| C#CCOCC(C)=[OH+] | O | 850 |
| C#CC[OH+]CC(C)=O | O | 834 |

### O=C(O)c1cccc(CO)n1

| ion formed | atom | proton affinity (kJ/mol) |
| --- | --- | --- |
| O=C(O)c1cccc(CO)[nH+]1 | N | 941 |
| OCc1cccc(C(O)=[OH+])n1 | O | 852 |